Computed enthalpies of homolysis of NC(=O)C1CC(Br)C(=O)O1 (gas phase, 298.15 K, machine-learned potential, ±0.5 kcal/mol)

| bond | radicals formed | enthalpy of homolysis (kcal/mol) |
| --- | --- | --- |
| C-Br | NC(=O)C1C[CH]C(=O)O1 + bromine atom ([Br]) | 61.5 |
| C-C | N[C]=O + O=C1O[CH]CC1Br | 87.1 |
| C-H | NC(=O)[C]1CC(Br)C(=O)O1 + hydrogen atom ([H]) | 91.5 |
| C-H | NC(=O)C1C[C](Br)C(=O)O1 + hydrogen atom ([H]) | 91.7 |
| C-H | NC(=O)C1[CH]C(Br)C(=O)O1 + hydrogen atom ([H]) | 96.7 |
| C-N | amino radical ([NH2]) + O=[C]C1CC(Br)C(=O)O1 | 103.4 |
| N-H | [NH]C(=O)C1CC(Br)C(=O)O1 + hydrogen atom ([H]) | 116.9 |